## Computed bonds broken and formed (gas phase, 298.15 K, bond dissociation enthalpies in kcal/mol, ±0.5 kcal/mol)

NNC1CCCC(F)C1 + chloromethane, CCl → fluoromethane, CF + NNC1CCCC(Cl)C1; broken F-C in NNC1CCCC(F)C1 115.2, C-Cl in chloromethane, CCl 83.6; formed F-C in fluoromethane, CF 110.3, C-Cl in NNC1CCCC(Cl)C1 85.2; ΔH 198.8 - 195.5 = 3.3 kcal/mol

NNC1CCCNC1 + hydrogen, [H][H] → piperidine, C1CCNCC1 + hydrazine, NN; broken C-N in NNC1CCCNC1 68.4, H-H in hydrogen, [H][H] 104.1; formed C-H in piperidine, C1CCNCC1 100.2, N-H in hydrazine, NN 82.2; ΔH 172.5 - 182.4 = -9.9 kcal/mol